Enthalpies of homolysis (calculated, isolated molecules, 298.15 K, machine-learned potential, ±0.5 kcal/mol):

**C#CCC(O)C[N+](=O)[O-]**

bond: radicals formed | enthalpy of homolysis (kcal/mol)
- C-H: [C]#CCC(O)C[N+](=O)[O-] + [H] | 133.7
- C-C: [C]#C + [CH2]C(O)C[N+](=O)[O-] | 126.4
- O-H: C#CCC([O])C[N+](=O)[O-] + [H] | 110.2
- C-H: C#CCC(O)[CH][N+](=O)[O-] + [H] | 99.0
- C-O: C#CC[CH]C[N+](=O)[O-] + [OH] | 97.2
- C-H: C#CC[C](O)C[N+](=O)[O-] + [H] | 94.6
- C-H: C#C[CH]C(O)C[N+](=O)[O-] + [H] | 90.7
- C-C: C#CC[CH]O + [CH2][N+](=O)[O-] | 88.6
- C-C: C#C[CH2] + O=[N+]([O-])C[CH]O | 75.3
- C-N: C#CCC([CH2])O + O=[N+][O-] | 62.7

**C#CCC(O)O**

- C-H: [C]#CCC(O)O + [H] | 133.2
- C-C: [C]#C + [CH2]C(O)O | 126.5
- O-H: C#CCC([O])O + [H] | 107.4
- C-O: C#CC[CH]O + [OH] | 100.0
- C-H: C#CC[C](O)O + [H] | 95.6
- C-H: C#C[CH]C(O)O + [H] | 91.8
- C-C: C#C[CH2] + O[CH]O | 80.5

**C#CCC(O)S**

- C-H: [C]#CCC(O)S + [H] | 133.5
- C-C: [C]#C + [CH2]C(O)S | 124.3
- O-H: C#CCC([O])S + [H] | 104.4
- C-H: C#CC[C](O)S + [H] | 92.9
- C-O: C#CC[CH]S + [OH] | 91.2
- C-H: C#C[CH]C(O)S + [H] | 90.0
- S-H: C#CCC(O)[S] + [H] | 88.4
- C-C: C#C[CH2] + O[CH]S | 73.1
- C-S: C#CC[CH]O + [SH] | 72.1

**C#CCC(O)[SiH3]**

- C-H: [C]#CCC(O)[SiH3] + [H] | 133.0
- C-C: [C]#C + [CH2]C(O)[SiH3] | 123.7
- O-H: C#CCC([O])[SiH3] + [H] | 98.0
- Si-H: C#CCC(O)[SiH2] + [H] | 92.8
- C-O: C#CC[CH][SiH3] + [OH] | 89.5
- C-H: C#CC[C](O)[SiH3] + [H] | 89.2
- C-H: C#C[CH]C(O)[SiH3] + [H] | 88.6
- C-Si: C#CC[CH]O + [SiH3] | 77.5
- C-C: C#C[CH2] + O[CH][SiH3] | 70.3

**C#CCC(O)c1ccc(Cl)cc1**

- C-H: [C]#CCC(O)c1ccc(Cl)cc1 + [H] | 133.2
- C-C: [C]#C + [CH2]C(O)c1ccc(Cl)cc1 | 127.2
- C-H: C#CCC(O)c1c[c]c(Cl)cc1 + [H] | 114.5
- C-H: C#CCC(O)c1[c]cc(Cl)cc1 + [H] | 112.5
- O-H: C#CCC([O])c1ccc(Cl)cc1 + [H] | 108.4
- C-C: C#CC[CH]O + Clc1cc[c]cc1 | 100.6
- C-Cl: C#CCC(O)c1cc[c]cc1 + [Cl] | 97.1
- C-H: C#C[CH]C(O)c1ccc(Cl)cc1 + [H] | 91.1
- C-O: C#CC[CH]c1ccc(Cl)cc1 + [OH] | 85.3
- C-H: C#CC[C](O)c1ccc(Cl)cc1 + [H] | 83.8
- C-C: C#C[CH2] + O[CH]c1ccc(Cl)cc1 | 64.7

**C#CCC(O)c1ccco1**

- C-H: [C]#CCC(O)c1ccco1 + [H] | 133.1
- C-C: [C]#C + [CH2]C(O)c1ccco1 | 126.9
- C-H: C#CCC(O)c1[c]cco1 + [H] | 120.5
- C-H: C#CCC(O)c1cc[c]o1 + [H] | 119.8
- C-H: C#CCC(O)c1c[c]co1 + [H] | 119.8
- O-H: C#CCC([O])c1ccco1 + [H] | 108.5
- C-C: C#CC[CH]O + [c]1ccco1 | 107.9
- C-H: C#C[CH]C(O)c1ccco1 + [H] | 91.4
- C-H: C#CC[C](O)c1ccco1 + [H] | 82.8
- C-O: C#CC[CH]c1ccco1 + [OH] | 81.3
- C-C: C#C[CH2] + O[CH]c1ccco1 | 62.1

**C#CCCC(O)CC**

- C-H: [C]#CCCC(O)CC + [H] | 133.0
- C-C: [C]#C + [CH2]CC(O)CC | 125.1
- O-H: C#CCCC([O])CC + [H] | 105.6
- C-H: C#CCCC(O)C[CH2] + [H] | 100.8
- C-H: C#CC[CH]C(O)CC + [H] | 100.7
- C-H: C#CCCC(O)[CH]C + [H] | 99.8
- C-O: C#CCC[CH]CC + [OH] | 96.4
- C-H: C#CCC[C](O)CC + [H] | 93.7
- C-C: C#CCCC([CH2])O + [CH3] | 90.1
- C-H: C#C[CH]CC(O)CC + [H] | 89.0
- C-C: C#CC[CH2] + CC[CH]O | 88.3
- C-C: C#CCC[CH]O + [CH2]C | 85.4
- C-C: C#C[CH2] + [CH2]C(O)CC | 79.7

**C#CCCC(O)CO**

- C-H: [C]#CCCC(O)CO + [H] | 133.1
- C-C: [C]#C + [CH2]CC(O)CO | 125.2
- O-H: C#CCCC([O])CO + [H] | 107.2
- O-H: C#CCCC(O)C[O] + [H] | 105.4
- C-H: C#CC[CH]C(O)CO + [H] | 101.3
- C-O: C#CCC[CH]CO + [OH] | 98.1
- C-O: C#CCCC([CH2])O + [OH] | 96.0
- C-H: C#CCCC(O)[CH]O + [H] | 94.8
- C-H: C#CCC[C](O)CO + [H] | 94.2
- C-H: C#C[CH]CC(O)CO + [H] | 88.8
- C-C: C#CC[CH2] + O[CH]CO | 87.4
- C-C: C#CCC[CH]O + [CH2]O | 84.4
- C-C: C#C[CH2] + [CH2]C(O)CO | 79.3